Proton affinities, calculated (isolated molecules, 298.15 K, machine-learned potential, ±2 kJ/mol)

CSC=C(C)CC#N:

ion formed        atom  proton affinity (kJ/mol)
C[SH+]C=C(C)CC#N  S     827
CSC=C(C)CC#[NH+]  N     816

CN=CCc1ccc([N+](=O)[O-])cc1:

ion formed                       atom  proton affinity (kJ/mol)
C[NH+]=CCc1ccc([N+](=O)[O-])cc1  N     926

CCc1cc(C#N)c(SC)c(C(=O)OCc2onc(Cl)c2Cl)c1F:

ion formed                                      atom  proton affinity (kJ/mol)
CCc1cc(C#N)c(SC)c(C(=[OH+])OCc2onc(Cl)c2Cl)c1F  O     845
CCc1cc(C#N)c(SC)c(C(=O)OCc2o[nH+]c(Cl)c2Cl)c1F  N     836
CCc1cc(C#N)c([SH+]C)c(C(=O)OCc2onc(Cl)c2Cl)c1F  S     832
CCc1cc(C#[NH+])c(SC)c(C(=O)OCc2onc(Cl)c2Cl)c1F  N     821

C1=CC(C2CC2)C=CO1:

ion formed             atom  proton affinity (kJ/mol)
C1=CC(C2CC2)C=C[OH+]1  O     757